# Vibrations of CC[C@H]1[C@H]2[C@H](CC[C@H]1C)CC[C@@H]2NC, C13H25N, calculated (isolated molecules, harmonic)

Harmonic vibrations (cm^-1): 58, 94, 96, 122, 151, 161, 191, 217, 232, 252, 257, 279, 301, 318, 341, 386, 431, 452, 472, 502, 537, 544, 617, 664, 760, 790, 808, 834, 857, 887, 910, 918, 940, 966, 984, 994, 1005, 1022, 1037, 1058, 1078, 1093, 1100, 1114, 1125, 1136, 1144, 1146, 1167, 1175, 1197, 1208, 1225, 1241, 1259, 1273, 1289, 1294, 1314, 1325, 1339, 1343, 1347, 1352, 1361, 1377, 1381, 1389, 1397, 1413, 1413, 1417, 1420, 1459, 1483, 1485, 1486, 1498, 1500, 1502, 1505, 1506, 1512, 1513, 1521, 1525, 2918, 2959, 2967, 2974, 3002, 3014, 3016, 3024, 3031, 3036, 3038, 3039, 3050, 3054, 3063, 3072, 3076, 3093, 3107, 3108, 3110, 3116, 3117, 3122, 3530
Zero-point energy: 9.945 eV
Entropy at 298.15 K (vibrations below 60 cm^-1 counted as 60): 492.5 J/(mol K)
Rotational constants (GHz): 0.838, 0.592, 0.392